**Calculated bond lengths and angles (gas phase, atoms numbered as in the SMILES, hydrogens last)**

CC/C=C/CCc1ccccc1

{"bond": "C1-C2", "length_angstrom": 1.527}
{"bond": "C2-C3", "length_angstrom": 1.496}
{"bond": "C3=C4", "length_angstrom": 1.333}
{"bond": "C4-C5", "length_angstrom": 1.496}
{"bond": "C5-C6", "length_angstrom": 1.540}
{"bond": "C6-C7", "length_angstrom": 1.503}
{"bond": "C7:C8", "length_angstrom": 1.394}
{"bond": "C8:C9", "length_angstrom": 1.391}
{"bond": "C9:C10", "length_angstrom": 1.390}
{"bond": "C10:C11", "length_angstrom": 1.391}
{"bond": "C11:C12", "length_angstrom": 1.390}
{"bond": "C12:C7", "length_angstrom": 1.395}
{"bond": "C1-H13", "length_angstrom": 1.090}
{"bond": "C1-H14", "length_angstrom": 1.090}
{"bond": "C1-H15", "length_angstrom": 1.089}
{"bond": "C2-H16", "length_angstrom": 1.093}
{"bond": "C2-H17", "length_angstrom": 1.091}
{"bond": "C3-H18", "length_angstrom": 1.087}
{"bond": "C4-H19", "length_angstrom": 1.088}
{"bond": "C5-H20", "length_angstrom": 1.093}
{"bond": "C5-H21", "length_angstrom": 1.092}
{"bond": "C6-H22", "length_angstrom": 1.091}
{"bond": "C6-H23", "length_angstrom": 1.092}
{"bond": "C8-H24", "length_angstrom": 1.083}
{"bond": "C9-H25", "length_angstrom": 1.081}
{"bond": "C10-H26", "length_angstrom": 1.081}
{"bond": "C11-H27", "length_angstrom": 1.081}
{"bond": "C12-H28", "length_angstrom": 1.083}

{"angle": "C1-C2-C3", "value_degrees": 111.6}
{"angle": "C2-C3-C4", "value_degrees": 124.8}
{"angle": "C3-C4-C5", "value_degrees": 124.7}
{"angle": "C4-C5-C6", "value_degrees": 112.2}
{"angle": "C5-C6-C7", "value_degrees": 112.2}
{"angle": "C6-C7-C8", "value_degrees": 121.4}
{"angle": "C6-C7-C12", "value_degrees": 120.2}
{"angle": "C8-C7-C12", "value_degrees": 118.4}
{"angle": "C7-C8-C9", "value_degrees": 120.9}
{"angle": "C8-C9-C10", "value_degrees": 120.1}
{"angle": "C9-C10-C11", "value_degrees": 119.5}
{"angle": "C10-C11-C12", "value_degrees": 120.0}
{"angle": "C11-C12-C7", "value_degrees": 121.0}

CC/C=C\CCc1ccccc1

{"bond": "C1-C2", "length_angstrom": 1.527}
{"bond": "C2-C3", "length_angstrom": 1.497}
{"bond": "C3=C4", "length_angstrom": 1.336}
{"bond": "C4-C5", "length_angstrom": 1.498}
{"bond": "C5-C6", "length_angstrom": 1.538}
{"bond": "C6-C7", "length_angstrom": 1.504}
{"bond": "C7:C8", "length_angstrom": 1.393}
{"bond": "C8:C9", "length_angstrom": 1.392}
{"bond": "C9:C10", "length_angstrom": 1.390}
{"bond": "C10:C11", "length_angstrom": 1.392}
{"bond": "C11:C12", "length_angstrom": 1.390}
{"bond": "C12:C7", "length_angstrom": 1.396}
{"bond": "C1-H13", "length_angstrom": 1.089}
{"bond": "C1-H14", "length_angstrom": 1.089}
{"bond": "C1-H15", "length_angstrom": 1.091}
{"bond": "C2-H16", "length_angstrom": 1.093}
{"bond": "C2-H17", "length_angstrom": 1.089}
{"bond": "C3-H18", "length_angstrom": 1.086}
{"bond": "C4-H19", "length_angstrom": 1.086}
{"bond": "C5-H20", "length_angstrom": 1.090}
{"bond": "C5-H21", "length_angstrom": 1.092}
{"bond": "C6-H22", "length_angstrom": 1.092}
{"bond": "C6-H23", "length_angstrom": 1.092}
{"bond": "C8-H24", "length_angstrom": 1.082}
{"bond": "C9-H25", "length_angstrom": 1.081}
{"bond": "C10-H26", "length_angstrom": 1.081}
{"bond": "C11-H27", "length_angstrom": 1.081}
{"bond": "C12-H28", "length_angstrom": 1.083}

{"angle": "C1-C2-C3", "value_degrees": 111.3}
{"angle": "C2-C3-C4", "value_degrees": 127.5}
{"angle": "C3-C4-C5", "value_degrees": 127.1}
{"angle": "C4-C5-C6", "value_degrees": 112.3}
{"angle": "C5-C6-C7", "value_degrees": 112.7}
{"angle": "C6-C7-C8", "value_degrees": 121.3}
{"angle": "C6-C7-C12", "value_degrees": 120.3}
{"angle": "C8-C7-C12", "value_degrees": 118.4}
{"angle": "C7-C8-C9", "value_degrees": 120.9}
{"angle": "C8-C9-C10", "value_degrees": 120.1}
{"angle": "C9-C10-C11", "value_degrees": 119.5}
{"angle": "C10-C11-C12", "value_degrees": 120.1}
{"angle": "C11-C12-C7", "value_degrees": 121.0}

C=Cc1ccc(C(C)(C)C)nn1

{"bond": "C1=C2", "length_angstrom": 1.335}
{"bond": "C2-C3", "length_angstrom": 1.467}
{"bond": "C3:C4", "length_angstrom": 1.398}
{"bond": "C4:C5", "length_angstrom": 1.374}
{"bond": "C5:C6", "length_angstrom": 1.400}
{"bond": "C6-C7", "length_angstrom": 1.520}
{"bond": "C7-C8", "length_angstrom": 1.531}
{"bond": "C7-C9", "length_angstrom": 1.532}
{"bond": "C7-C10", "length_angstrom": 1.525}
{"bond": "C6:N11", "length_angstrom": 1.335}
{"bond": "N11:N12", "length_angstrom": 1.326}
{"bond": "N12:C3", "length_angstrom": 1.338}
{"bond": "C1-H13", "length_angstrom": 1.079}
{"bond": "C1-H14", "length_angstrom": 1.081}
{"bond": "C2-H15", "length_angstrom": 1.082}
{"bond": "C4-H16", "length_angstrom": 1.080}
{"bond": "C5-H17", "length_angstrom": 1.079}
{"bond": "C8-H18", "length_angstrom": 1.091}
{"bond": "C8-H19", "length_angstrom": 1.088}
{"bond": "C8-H20", "length_angstrom": 1.091}
{"bond": "C9-H21", "length_angstrom": 1.091}
{"bond": "C9-H22", "length_angstrom": 1.088}
{"bond": "C9-H23", "length_angstrom": 1.091}
{"bond": "C10-H24", "length_angstrom": 1.090}
{"bond": "C10-H25", "length_angstrom": 1.091}
{"bond": "C10-H26", "length_angstrom": 1.091}

{"angle": "C1-C2-C3", "value_degrees": 125.6}
{"angle": "C2-C3-C4", "value_degrees": 124.0}
{"angle": "C2-C3-N12", "value_degrees": 114.5}
{"angle": "C4-C3-N12", "value_degrees": 121.5}
{"angle": "C3-C4-C5", "value_degrees": 117.9}
{"angle": "C4-C5-C6", "value_degrees": 118.1}
{"angle": "C5-C6-C7", "value_degrees": 124.0}
{"angle": "C5-C6-N11", "value_degrees": 121.2}
{"angle": "C7-C6-N11", "value_degrees": 114.9}
{"angle": "C6-C7-C8", "value_degrees": 108.7}
{"angle": "C6-C7-C9", "value_degrees": 108.5}
{"angle": "C6-C7-C10", "value_degrees": 111.9}
{"angle": "C8-C7-C9", "value_degrees": 109.4}
{"angle": "C8-C7-C10", "value_degrees": 109.2}

CC/C=C\N(C(=O)C[Si](C)(C)C)c1cc[nH]n1

{"bond": "C1-C2", "length_angstrom": 1.525}
{"bond": "C2-C3", "length_angstrom": 1.499}
{"bond": "C3=C4", "length_angstrom": 1.336}
{"bond": "C4-N5", "length_angstrom": 1.414}
{"bond": "N5-C6", "length_angstrom": 1.396}
{"bond": "C6=O7", "length_angstrom": 1.218}
{"bond": "C6-C8", "length_angstrom": 1.495}
{"bond": "C8-Si9", "length_angstrom": 1.895}
{"bond": "Si9-C10", "length_angstrom": 1.868}
{"bond": "Si9-C11", "length_angstrom": 1.861}
{"bond": "Si9-C12", "length_angstrom": 1.868}
{"bond": "N5-C13", "length_angstrom": 1.406}
{"bond": "C13:C14", "length_angstrom": 1.410}
{"bond": "C14:C15", "length_angstrom": 1.374}
{"bond": "C15:N16", "length_angstrom": 1.352}
{"bond": "N16:N17", "length_angstrom": 1.344}
{"bond": "N17:C13", "length_angstrom": 1.328}
{"bond": "C1-H18", "length_angstrom": 1.089}
{"bond": "C1-H19", "length_angstrom": 1.090}
{"bond": "C1-H20", "length_angstrom": 1.089}
{"bond": "C2-H21", "length_angstrom": 1.089}
{"bond": "C2-H22", "length_angstrom": 1.095}
{"bond": "C3-H23", "length_angstrom": 1.084}
{"bond": "C4-H24", "length_angstrom": 1.079}
{"bond": "C8-H25", "length_angstrom": 1.091}
{"bond": "C8-H26", "length_angstrom": 1.086}
{"bond": "C10-H27", "length_angstrom": 1.091}
{"bond": "C10-H28", "length_angstrom": 1.091}
{"bond": "C10-H29", "length_angstrom": 1.091}
{"bond": "C11-H30", "length_angstrom": 1.091}
{"bond": "C11-H31", "length_angstrom": 1.090}
{"bond": "C11-H32", "length_angstrom": 1.091}
{"bond": "C12-H33", "length_angstrom": 1.092}
{"bond": "C12-H34", "length_angstrom": 1.091}
{"bond": "C12-H35", "length_angstrom": 1.091}
{"bond": "C14-H36", "length_angstrom": 1.075}
{"bond": "C15-H37", "length_angstrom": 1.075}
{"bond": "N16-H38", "length_angstrom": 1.002}

{"angle": "C1-C2-C3", "value_degrees": 111.0}
{"angle": "C2-C3-C4", "value_degrees": 129.1}
{"angle": "C3-C4-N5", "value_degrees": 126.6}
{"angle": "C4-N5-C6", "value_degrees": 116.7}
{"angle": "C4-N5-C13", "value_degrees": 119.2}
{"angle": "C6-N5-C13", "value_degrees": 123.4}
{"angle": "N5-C6-O7", "value_degrees": 119.6}
{"angle": "N5-C6-C8", "value_degrees": 118.5}
{"angle": "O7-C6-C8", "value_degrees": 121.7}
{"angle": "C6-C8-Si9", "value_degrees": 110.2}
{"angle": "C8-Si9-C10", "value_degrees": 107.5}
{"angle": "C8-Si9-C11", "value_degrees": 109.2}
{"angle": "C8-Si9-C12", "value_degrees": 109.3}
{"angle": "C10-Si9-C11", "value_degrees": 110.7}

O=C/N=C\C=C\Br

{"bond": "O1=C2", "length_angstrom": 1.206}
{"bond": "C2-N3", "length_angstrom": 1.397}
{"bond": "N3=C4", "length_angstrom": 1.276}
{"bond": "C4-C5", "length_angstrom": 1.459}
{"bond": "C5=C6", "length_angstrom": 1.335}
{"bond": "C6-Br7", "length_angstrom": 1.868}
{"bond": "C2-H8", "length_angstrom": 1.099}
{"bond": "C4-H9", "length_angstrom": 1.088}
{"bond": "C5-H10", "length_angstrom": 1.081}
{"bond": "C6-H11", "length_angstrom": 1.080}

{"angle": "O1-C2-N3", "value_degrees": 124.8}
{"angle": "C2-N3-C4", "value_degrees": 121.6}
{"angle": "N3-C4-C5", "value_degrees": 126.7}
{"angle": "C4-C5-C6", "value_degrees": 119.0}
{"angle": "C5-C6-Br7", "value_degrees": 123.1}

CN(c1ccnc(Cl)c1)[C@@H]1N[C@@H](N)[C@H](CCc2ccn[nH]2)N1

{"bond": "C1-N2", "length_angstrom": 1.454}
{"bond": "N2-C3", "length_angstrom": 1.374}
{"bond": "C3:C4", "length_angstrom": 1.409}
{"bond": "C4:C5", "length_angstrom": 1.380}
{"bond": "C5:N6", "length_angstrom": 1.341}
{"bond": "N6:C7", "length_angstrom": 1.317}
{"bond": "C7-Cl8", "length_angstrom": 1.738}
{"bond": "C7:C9", "length_angstrom": 1.387}
{"bond": "N2-C10", "length_angstrom": 1.439}
{"bond": "C10-N11", "length_angstrom": 1.451}
{"bond": "N11-C12", "length_angstrom": 1.466}
{"bond": "C12-N13", "length_angstrom": 1.459}
{"bond": "C12-C14", "length_angstrom": 1.543}
{"bond": "C14-C15", "length_angstrom": 1.520}
{"bond": "C15-C16", "length_angstrom": 1.532}
{"bond": "C16-C17", "length_angstrom": 1.493}
{"bond": "C17:C18", "length_angstrom": 1.381}
{"bond": "C18:C19", "length_angstrom": 1.409}
{"bond": "C19:N20", "length_angstrom": 1.330}
{"bond": "N20:N21", "length_angstrom": 1.345}
{"bond": "C14-N22", "length_angstrom": 1.463}
{"bond": "C9:C3", "length_angstrom": 1.404}
{"bond": "N22-C10", "length_angstrom": 1.451}
{"bond": "N21:C17", "length_angstrom": 1.352}
{"bond": "C1-H23", "length_angstrom": 1.090}
{"bond": "C1-H24", "length_angstrom": 1.090}
{"bond": "C1-H25", "length_angstrom": 1.083}
{"bond": "C4-H26", "length_angstrom": 1.078}
{"bond": "C5-H27", "length_angstrom": 1.082}
{"bond": "C9-H28", "length_angstrom": 1.077}
{"bond": "C10-H29", "length_angstrom": 1.097}
{"bond": "N11-H30", "length_angstrom": 1.010}
{"bond": "C12-H31", "length_angstrom": 1.091}
{"bond": "N13-H32", "length_angstrom": 1.014}
{"bond": "N13-H33", "length_angstrom": 1.012}
{"bond": "C14-H34", "length_angstrom": 1.099}
{"bond": "C15-H35", "length_angstrom": 1.092}
{"bond": "C15-H36", "length_angstrom": 1.092}
{"bond": "C16-H37", "length_angstrom": 1.092}
{"bond": "C16-H38", "length_angstrom": 1.089}
{"bond": "C18-H39", "length_angstrom": 1.076}
{"bond": "C19-H40", "length_angstrom": 1.076}
{"bond": "N21-H41", "length_angstrom": 1.011}
{"bond": "N22-H42", "length_angstrom": 1.012}

{"angle": "C1-N2-C3", "value_degrees": 118.9}
{"angle": "C1-N2-C10", "value_degrees": 117.3}
{"angle": "C3-N2-C10", "value_degrees": 120.7}
{"angle": "N2-C3-C4", "value_degrees": 120.4}
{"angle": "N2-C3-C9", "value_degrees": 123.6}
{"angle": "C4-C3-C9", "value_degrees": 116.0}
{"angle": "C3-C4-C5", "value_degrees": 119.5}
{"angle": "C4-C5-N6", "value_degrees": 124.8}
{"angle": "C5-N6-C7", "value_degrees": 114.7}
{"angle": "N6-C7-Cl8", "value_degrees": 116.2}
{"angle": "N6-C7-C9", "value_degrees": 126.5}
{"angle": "Cl8-C7-C9", "value_degrees": 117.2}
{"angle": "C7-C9-C3", "value_degrees": 118.3}
{"angle": "N2-C10-N11", "value_degrees": 111.6}